Calculated conformers of CC(C)(C)[C@@H]1C(=O)OC[C@@H]1c1ccc(C#N)cc1 (isolated molecules, atoms numbered as in the SMILES, hydrogens last, machine-learned potential, ±0.1 kcal/mol)

conformer: shape | relative energy (kcal/mol)
1: C1-C2-C5-C6 54°; C9-C10-C11-C12 134° | 0.00
2: C1-C2-C5-C6 -177°; C9-C10-C11-C12 159° | 2.95